# Calculated heats of reaction (gas phase, 298.15 K, ±3 kJ/mol)

reaction: type | reaction enthalpy (kJ/mol)
CC(=O)ON1CCC(CO)CC1 → CC(=O)ON1CCC(C=O)CC1 + [H][H]: loss of hydrogen from the alcohol | 73.7
CC(=O)ON1CCC(CO)CC1 + C → CC + O=CON1CCC(CO)CC1: exchange of groups with methane | 38.1
CC(=O)ON1CCC(CO)CC1 + ClCl → CC(=O)ON1CCC(CO)CC1Cl + Cl: chlorination of a saturated carbon | -124.3
CC(=O)ON1CCC(CO)CC1 + ClCl → CC(=O)ON1CCC(CO)C(Cl)C1 + Cl: chlorination of a saturated carbon | -125.0
c1cc2snnc2cn1 + O[N+](=O)[O-] → O=[N+]([O-])c1cc2snnc2cn1 + O: nitration of the aromatic ring with nitric acid | -110.3
c1cc2snnc2cn1 + O[N+](=O)[O-] → O=[N+]([O-])c1nccc2snnc12 + O: nitration of the aromatic ring with nitric acid | -91.6
c1cc2snnc2cn1 + ClCl → Clc1cncc2nnsc12 + Cl: chlorination of the aromatic ring | -114.9
c1cc2snnc2cn1 + ClCl → Clc1nccc2snnc12 + Cl: chlorination of the aromatic ring | -120.4
COC(O)(CF)OC(F)(F)F → COC(=CF)OC(F)(F)F + O: loss of water | 109.5
COC(O)(CF)OC(F)(F)F + C → CCF + COC(O)OC(F)(F)F: exchange of groups with methane | 11.1
COC(O)(CF)OC(F)(F)F + ClCl → COC(O)(OC(F)(F)F)C(F)Cl + Cl: chlorination of a saturated carbon | -111.6
COC(O)(CF)OC(F)(F)F + C → CF + COC(C)(O)OC(F)(F)F: exchange of groups with methane | 7.9
CC(=O)OC1CCCC(C(C)=O)C1 + CO → COC(C)(O)C1CCCC(OC(C)=O)C1: addition of methanol to the carbonyl group | -32.9
CC(=O)OC1CCCC(C(C)=O)C1 + O → CC(=O)OC1CCCC(C(C)(O)O)C1: hydration of the carbonyl group | -18.1
CC(=O)OC1CCCC(C(C)=O)C1 + [H][H] → CC(=O)OC1CCCC(C(C)O)C1: hydrogenation of the C=O bond | -54.9
CC(=O)OC1CCCC(C(C)=O)C1 + CN → CN=C(C)C1CCCC(OC(C)=O)C1 + O: imine formation with methylamine | 0.6
O=C(O)CP(=O)(O)O + CO → COC(=O)CP(=O)(O)O + O: esterification with methanol | -24.1
O=C(O)CP(=O)(O)O + C → CC(=O)O + CP(=O)(O)O: exchange of groups with methane | 1.5
O=C(O)CP(=O)(O)O + ClCl → O=C(O)C(Cl)P(=O)(O)O + Cl: chlorination of a saturated carbon | -82.3
O=C(O)CP(=O)(O)O + CN → CNC(=O)CP(=O)(O)O + O: condensation of the acid with methylamine | -41.4
CC(C#N)C(N)=O + O → CC(C#N)C(=O)O + N: hydrolysis of the C(=O)-N bond | 17.7
CC(C#N)C(N)=O + ClCl → CC(Cl)(C#N)C(N)=O + Cl: chlorination of a saturated carbon | -94.2
CC(C#N)C(N)=O + C → CC(C)C#N + NC=O: exchange of groups with methane | 28.6
CC(C#N)C(N)=O + O → CC(C(N)=O)C(N)=O: addition of water to the C≡N bond | -83.1
C#CCNS(=O)(=O)CC(C)C + [H][H] → C=CCNS(=O)(=O)CC(C)C: hydrogenation of the C#C bond to C=C | -176.3
C#CCNS(=O)(=O)CC(C)C + C → C#CCNS(=O)(=O)CC + CCC: exchange of groups with methane | 12.9
C#CCNS(=O)(=O)CC(C)C + ClCl → C#CC(Cl)NS(=O)(=O)CC(C)C + Cl: chlorination of a saturated carbon | -118.4
C#CCNS(=O)(=O)CC(C)C + ClCl → C#CCNS(=O)(=O)CC(C)CCl + Cl: chlorination of a saturated carbon | -120.1
C#CC(=CC(=O)OC)C1CC1 + O → C#CC(=CC(=O)O)C1CC1 + CO: hydrolysis of the C(=O)-O bond | 20.9
C#CC(=CC(=O)OC)C1CC1 + C → C#CC + COC(=O)C=CC1CC1: exchange of groups with methane | 22.7
C#CC(=CC(=O)OC)C1CC1 + C → C#CC(=C)C1CC1 + COC(C)=O: exchange of groups with methane | 24.5
C#CC(=CC(=O)OC)C1CC1 + O → C#CC(O)(CC(=O)OC)C1CC1: addition of water to the C=C bond | -31.5
CC=NCc1ccc([N+](=O)[O-])cc1 + ClCl → CC=NCc1ccc([N+](=O)[O-])cc1Cl + Cl: chlorination of the aromatic ring | -121.3
CC=NCc1ccc([N+](=O)[O-])cc1 + C → C=NCc1ccc([N+](=O)[O-])cc1 + CC: exchange of groups with methane | 37.3
CC=NCc1ccc([N+](=O)[O-])cc1 + O[N+](=O)[O-] → CC=NCc1ccc([N+](=O)[O-])cc1[N+](=O)[O-] + O: nitration of the aromatic ring with nitric acid | -106.9
CC=NCc1ccc([N+](=O)[O-])cc1 + ClCl → O=[N+]([O-])c1ccc(CN=CCCl)cc1 + Cl: chlorination of a saturated carbon | -107.1
COC(=O)CP(C)C + C → CCP(C)C + COC=O: exchange of groups with methane | 46.5
COC(=O)CP(C)C + ClCl → COC(=O)CP(C)CCl + Cl: chlorination of a saturated carbon | -108.4
COC(=O)CP(C)C + ClCl → CP(C)CC(=O)OCCl + Cl: chlorination of a saturated carbon | -114.4
COC(=O)CP(C)C + C → COC(C)=O + CP(C)C: exchange of groups with methane | 11.4
C=Cc1ccc(C=C)cc1 + BrBr → C=Cc1ccc(C(Br)CBr)cc1: addition of bromine to the C=C bond | -110.2
C=Cc1ccc(C=C)cc1 + Cl → C=Cc1ccc(C(C)Cl)cc1: addition of hydrogen chloride to the C=C bond | -58.3
C=Cc1ccc(C=C)cc1 + C=CC=C → C=Cc1ccc(C2CC=CCC2)cc1: Diels-Alder reaction with 1,3-butadiene | -155.8
C=Cc1ccc(C=C)cc1 + O → C=Cc1ccc(CCO)cc1: addition of water to the C=C bond | -30.8
Sc1nccc(Br)n1 + O[N+](=O)[O-] → O=[N+]([O-])c1cnc(S)nc1Br + O: nitration of the aromatic ring with nitric acid | -84.0
Sc1nccc(Br)n1 + ClCl → Sc1nc(Cl)cc(Br)n1 + Cl: chlorination of the aromatic ring | -124.8
Sc1nccc(Br)n1 + ClCl → Sc1ncc(Cl)c(Br)n1 + Cl: chlorination of the aromatic ring | -106.5
Sc1nccc(Br)n1 + Cl → Sc1nccc(Cl)n1 + Br: exchange of bromine for chlorine | 1.8